Enthalpies of isomers of C14H17NO, computed (gas phase, 298.15 K, from a machine-learned potential, ±3 kJ/mol):

isomer,ΔH relative to the lowest isomer listed (kJ/mol)
NC(=O)[C@H]1CCC=C[C@@H]1Cc1ccccc1,0
NC(=O)[C@H]1C=CCC[C@@H]1Cc1ccccc1,1